Effects of one substituent (calculated, gas phase, 298.15 K, from a machine-learned potential, ±0.02 eV)

Bond dissociation enthalpy

substituent  molecule                 product                           bond dissociation enthalpy (eV)
nitro        C#CCNC(=O)C[N+](=O)[O-]  C#CCNC(=O)[CH][N+](=O)[O-] + [H]  4.152
H            C#CCNC(C)=O              C#CCNC([CH2])=O + [H]             4.273
methoxy      C#CCNC(=O)COC            C#CCNC(=O)[CH]OC + [H]            3.868
chloro       C#CCNC(=O)CCl            C#CCNC(=O)[CH]Cl + [H]            4.042
formyl       C#CCNC(=O)CC=O           C#CCNC(=O)[CH]C=O + [H]           3.911
tert-butyl   C#CCNC(=O)CC(C)(C)C      C#CCNC(=O)[CH]C(C)(C)C + [H]      4.122
cyclopropyl  C#CCNC(=O)CC1CC1         C#CCNC(=O)[CH]C1CC1 + [H]         4.049
aminomethyl  C#CCNC(=O)CCN            C#CCNC(=O)[CH]CN + [H]            4.179

substituent  molecule                      product                             bond dissociation enthalpy (eV)
chloro       O=C(NCCl)c1cccc(Cc2ccccc2)c1  O=[C]c1cccc(Cc2ccccc2)c1 + [NH]CCl  4.161
amino        NCNC(=O)c1cccc(Cc2ccccc2)c1   [NH]CN + O=[C]c1cccc(Cc2ccccc2)c1   4.185
mercapto     O=C(NCS)c1cccc(Cc2ccccc2)c1   O=[C]c1cccc(Cc2ccccc2)c1 + [NH]CS   4.179
hydroxy      O=C(NCO)c1cccc(Cc2ccccc2)c1   O=[C]c1cccc(Cc2ccccc2)c1 + [NH]CO   4.249
methyl       CCNC(=O)c1cccc(Cc2ccccc2)c1   CC[NH] + O=[C]c1cccc(Cc2ccccc2)c1   4.182
H            CNC(=O)c1cccc(Cc2ccccc2)c1    C[NH] + O=[C]c1cccc(Cc2ccccc2)c1    4.176
fluoro       O=C(NCF)c1cccc(Cc2ccccc2)c1   O=[C]c1cccc(Cc2ccccc2)c1 + [NH]CF   4.131
bromo        O=C(NCBr)c1cccc(Cc2ccccc2)c1  O=[C]c1cccc(Cc2ccccc2)c1 + [NH]CBr  4.189

Deprotonation enthalpy

substituent                molecule                     product                         deprotonation enthalpy (eV)
H                          NC(=O)NCF                    NC(=O)[N-]CF                    15.327
cyano                      N#CNC(=O)NCF                 N#CNC(=O)[N-]CF                 14.633
4-chlorophenyl             O=C(NCF)Nc1ccc(Cl)cc1        O=C([N-]CF)Nc1ccc(Cl)cc1        14.769
aminomethyl                NCNC(=O)NCF                  NCNC(=O)[N-]CF                  15.217
propargyl                  C#CCNC(=O)NCF                C#CCNC(=O)[N-]CF                15.210
methoxycarbonyl            COC(=O)NC(=O)NCF             COC(=O)NC(=O)[N-]CF             15.248
allyl                      C=CCNC(=O)NCF                C=CCNC(=O)[N-]CF                15.301
4-(trifluoromethyl)phenyl  O=C(NCF)Nc1ccc(C(F)(F)F)cc1  O=C([N-]CF)Nc1ccc(C(F)(F)F)cc1  14.635